Computed isomers (isolated molecules, 298.15 K)

C11H15F5N2O5S (±0.3 kcal/mol)

| isomer | ΔH relative to the lowest isomer listed (kcal/mol) |
| --- | --- |
| C#CC[C@H]1NCO[C@](OCNO)(C(F)F)[C@]1(C(F)(F)F)S(C)(=O)=O | 0.0 |
| C#CC[C@H]1NCO[C@@](OCNO)(C(F)F)[C@@]1(C(F)(F)F)S(C)(=O)=O | 2.6 |
| C#CC[C@H]1NCO[C@@](OCNO)(C(F)F)[C@]1(C(F)(F)F)S(C)(=O)=O | 4.1 |
| C#CC[C@H]1NCO[C@](OCNO)(C(F)F)[C@@]1(C(F)(F)F)S(C)(=O)=O | 4.1 |

C13H9F3N2O4 (±0.9 kcal/mol)

| isomer | ΔH relative to the lowest isomer listed (kcal/mol) |
| --- | --- |
| COc1nccnc1OC(=O)c1cccc(OC(F)(F)F)c1 | 0.0 |
| C#C[C@H](O)Cc1cc(OC(F)(F)F)c(C(=O)O)c2cn[nH]c12 | 30.8 |

C9H6N6O2 (±0.7 kcal/mol)

| isomer | ΔH relative to the lowest isomer listed (kcal/mol) |
| --- | --- |
| O=C(Nc1cccc2ncoc12)n1cnnn1 | 0.0 |
| N#Cc1cc(NC(=O)Nc2cocn2)cnn1 | 5.3 |
| O=C(Nc1nncc2cn[nH]c12)c1ncco1 | 5.8 |
| O=C(Nc1nnno1)c1[nH]cc2cnccc12 | 19.1 |
| O=Cc1cnc(NC(=O)c2ccnnn2)nc1 | 19.3 |
| O=[N+]([O-])c1cnc(/N=N/c2ccccc2)nn1 | 108.0 |

C8H10N2O2 (±0.5 kcal/mol)

| isomer | ΔH relative to the lowest isomer listed (kcal/mol) |
| --- | --- |
| N[C@H](Cc1ccncc1)C(=O)O | 0.0 |
| O=CN(CO)Cc1ccncc1 | 14.8 |
| Nc1ccc([C@H](CO)N=O)cc1 | 63.2 |
| Nc1ccc(CC[N+](=O)[O-])cc1 | 65.2 |
| CN(COc1ccccc1)N=O | 68.7 |
| O=N[C@H](CCO)c1ccncc1 | 70.7 |
| N[C@H](COc1ccccc1)N=O | 70.8 |
| CN(Cc1ccccc1)[N+](=O)[O-] | 86.8 |